Calculated tautomeric equilibria (isolated molecules, 298.15 K, ±0.3 to 0.7 kcal/mol)

| tautomer A | tautomer B | ΔH (A to B) (kcal/mol) | ΔG (A to B) (kcal/mol) |
| --- | --- | --- | --- |
| C=C(O)CC(C)CCN | CC(=O)CC(C)CCN | -10.1 | -11.3 |
| CC(O)=CC(C)CCN | CC(=O)CC(C)CCN | -11.5 | -11.0 |
| C=C(O)c1cccc(Cc2ccccc2)n1 | CC(=O)c1cccc(Cc2ccccc2)n1 | -8.4 | -9.2 |
| CC(=O)C1=CC=CC(=Cc2ccccc2)N1 | CC(=O)c1cccc(Cc2ccccc2)n1 | -15.1 | -15.1 |
| C=C(O)C1=CC=CC(=Cc2ccccc2)N1 | CC(=O)c1cccc(Cc2ccccc2)n1 | -29.7 | -30.2 |
| C=CCOC(O)C(=N)OC(=C)O | C=CCOC(=O)C(N)OC(C)=O | -40.5 | -41.1 |
| C=CCOC(O)=C(N)OC(C)=O | C=CCOC(=O)C(N)OC(C)=O | -29.1 | -28.6 |
| C=CCOC(O)=C(N)OC(=C)O | C=CCOC(=O)C(N)OC(C)=O | -51.9 | -52.0 |
| C=CCOC(=O)C(N)OC(=C)O | C=CCOC(=O)C(N)OC(C)=O | -26.4 | -26.5 |
| C=C1N=C(CCO)NN=C1C(C)(C)C | Cc1nc(CCO)nnc1C(C)(C)C | -6.9 | -7.3 |
| CC1=NC(=CCO)NN=C1C(C)(C)C | Cc1nc(CCO)nnc1C(C)(C)C | -15.6 | -15.5 |
| C=C1NC(CCO)=NN=C1C(C)(C)C | Cc1nc(CCO)nnc1C(C)(C)C | -12.2 | -12.4 |
| CC1=C(C(C)(C)C)N=NC(=CCO)N1 | Cc1nc(CCO)nnc1C(C)(C)C | -25.0 | -24.8 |
| OCC=C(O)CBr | O=C(CBr)CCO | -8.4 | -8.6 |
| OCCC(O)=CBr | O=C(CBr)CCO | -8.0 | -8.1 |